Bonds broken and formed (calculated, isolated molecules, 298.15 K, bond dissociation enthalpies in kcal/mol, machine-learned potential, ±0.5 kcal/mol)

CPO + N → NCPO + [H][H]: ΔH 18.3 kcal/mol
  broken: C-H in CPO 98.0, N-H in N 107.2
  formed: C-N in NCPO 82.8, H-H in [H][H] 104.1

CN(C)CNS(=O)(=O)c1cccc(Cl)c1 + F → O=S(=O)(NCF)c1cccc(Cl)c1 + CNC: ΔH 8.9 kcal/mol
  broken: C-N in CN(C)CNS(=O)(=O)c1cccc(Cl)c1 78.1, F-H in F 136.3
  formed: C-F in O=S(=O)(NCF)c1cccc(Cl)c1 111.7, N-H in CNC 93.8